Proton affinities of CCc1coc(CO)n1 (computed, gas phase, 298.15 K, ±0.5 kcal/mol):

ion formed         atom  proton affinity (kcal/mol)
CCc1coc(CO)[nH+]1  N     221.5